# Calculated tautomeric equilibria (gas phase, 298.15 K, ±3 kJ/mol)

{"tautomer_a": "C=C(O)c1ccc2ccc(CO)cc2n1", "tautomer_b": "CC(=O)c1ccc2ccc(CO)cc2n1", "delta_h_a_to_b_kj_per_mol": -32, "delta_g_a_to_b_kj_per_mol": -36, "b_at_equilibrium": ">99"}
{"tautomer_a": "C=C(O)c1ccc2ccc(CO)nc2c1", "tautomer_b": "CC(=O)c1ccc2ccc(CO)nc2c1", "delta_h_a_to_b_kj_per_mol": -51, "delta_g_a_to_b_kj_per_mol": -53, "b_at_equilibrium": ">99"}
{"tautomer_a": "C=C(O)c1ccc2ccc(Cl)cc2n1", "tautomer_b": "CC(=O)c1ccc2ccc(Cl)cc2n1", "delta_h_a_to_b_kj_per_mol": -32, "delta_g_a_to_b_kj_per_mol": -35, "b_at_equilibrium": ">99"}
{"tautomer_a": "C=C(O)c1ccc2ccc(Cl)nc2c1", "tautomer_b": "CC(=O)c1ccc2ccc(Cl)nc2c1", "delta_h_a_to_b_kj_per_mol": -52, "delta_g_a_to_b_kj_per_mol": -53, "b_at_equilibrium": ">99"}